## Calculated electron affinities of radicals (gas phase, 298.15 K, from a machine-learned potential, ±0.5 kcal/mol)

{"radical": "NCSSC[CH]C(=O)O", "anion": "NCSSC[CH-]C(=O)O", "electron_affinity_kcal_per_mol": 52.4}
{"radical": "NCSSCCC([O])=O", "anion": "NCSSCCC(=O)[O-]", "electron_affinity_kcal_per_mol": 89.9}
{"radical": "[O]C(=O)CCSSCO", "anion": "O=C([O-])CCSSCO", "electron_affinity_kcal_per_mol": 98.6}
{"radical": "O=C(O)[CH]CSSCO", "anion": "O=C(O)[CH-]CSSCO", "electron_affinity_kcal_per_mol": 52.1}
{"radical": "O=C[CH]SSCCF", "anion": "O=C[CH-]SSCCF", "electron_affinity_kcal_per_mol": 60.6}
{"radical": "[CH2]S(=O)(=O)C[N+](=O)[O-]", "anion": "[CH2-]S(=O)(=O)C[N+](=O)[O-]", "electron_affinity_kcal_per_mol": 68.5}
{"radical": "[O]B(O)C[N+](=O)[O-]", "anion": "O=[N+]([O-])CB([O-])O", "electron_affinity_kcal_per_mol": 87.7}